Computed conformers (isolated molecules, atoms numbered as in the SMILES, hydrogens last, ±0.4 kJ/mol)

N[C@H](C=O)/C=C\c1ccco1

conformer	shape	energy above the lowest (kJ/mol)
1	H12-N1-C2-C3 -70°; N1-C2-C3-O4 -5°; N1-C2-C5-C6 -156°; C5-C6-C7-C8 176°	0.0
2	H12-N1-C2-C3 152°; N1-C2-C3-O4 -14°; N1-C2-C5-C6 -146°; C5-C6-C7-C8 172°	1.4
3	H12-N1-C2-C3 -73°; N1-C2-C3-O4 133°; N1-C2-C5-C6 -150°; C5-C6-C7-C8 -24°	2.1
4	H12-N1-C2-C3 169°; N1-C2-C3-O4 129°; N1-C2-C5-C6 -148°; C5-C6-C7-C8 177°	8.2

CC(=O)NCC(=O)OC(=O)CCO

conformer	shape	energy above the lowest (kJ/mol)
1	C1-C2-N4-C5 -177°; C2-N4-C5-C6 -60°; N4-C5-C6-O7 157°; C5-C6-O8-C9 -48°; C6-O8-C9-O10 -9°; hydrogen bond O13-H···O3 2.18 Å	0.0
2	C1-C2-N4-C5 176°; C2-N4-C5-C6 -68°; N4-C5-C6-O7 155°; C5-C6-O8-C9 -51°; C6-O8-C9-O10 -20°	6.4
3	C1-C2-N4-C5 -9°; C2-N4-C5-C6 -71°; N4-C5-C6-O7 157°; C5-C6-O8-C9 -49°; C6-O8-C9-O10 -8°; hydrogen bond O13-H···O3 1.93 Å	10.2
4	C1-C2-N4-C5 177°; C2-N4-C5-C6 -168°; N4-C5-C6-O7 0°; C5-C6-O8-C9 -171°; C6-O8-C9-O10 -152°; hydrogen bond O13-H···O10 2.19 Å	11.1
5	C1-C2-N4-C5 -178°; C2-N4-C5-C6 154°; N4-C5-C6-O7 14°; C5-C6-O8-C9 -27°; C6-O8-C9-O10 -11°; hydrogen bond O13-H···O10 2.27 Å	11.9